## Dissociation curves (calculated, isolated molecules, molecules kept rigid in the shapes that they have in contact, zero with the same shapes far apart, ±0.4 kJ/mol)

### C=C=CC(N)=O and OC=O, O···H

distance (Å): energy (kJ/mol)
1.24: -16
1.44: -67
1.64: -77
1.84: -72
2.04: -62
2.34: -46
2.64: -33
3.14: -20
3.64: -12
4.64: -6
5.64: -3
7.64: -1

### dimethyl sulfone (CS(C)(=O)=O) and carbon disulfide (S=C=S), S···S

3.88: -6
4.08: -10
4.28: -12
4.48: -11
4.68: -10
4.98: -7
5.28: -6
5.78: -3
6.28: -2
7.28: -1
8.28: 0
10.28: 0

### CO[SiH2]C[SiH3] and ethylene oxide (C1CO1), Si···O

2.63: -11
2.83: -18
3.03: -20
3.23: -19
3.43: -17
3.73: -13
4.03: -10
4.53: -6
5.03: -4
6.03: -2
7.03: -1
9.03: 0

### CCC(C)(C)Cl and chloromethane (CCl), Cl···Cl

3.90: -9
4.10: -12
4.30: -13
4.50: -12
4.70: -11
5.00: -9
5.30: -7
5.80: -4
6.30: -3
7.30: -1
8.30: -1
10.30: 0

### CO[C@@H](Cl)CN and ethane (CC), N···C

3.21: -4
3.41: -9
3.61: -10
3.81: -9
4.01: -8
4.31: -6
4.61: -4
5.11: -2
5.61: -1
6.61: -1
7.61: 0
9.61: 0

### acetamide (CC(N)=O) and acetonitrile (CC#N), H···N

1.76: -16
1.96: -33
2.16: -36
2.36: -34
2.56: -30
2.86: -24
3.16: -18
3.66: -12
4.16: -8
5.16: -4
6.16: -3
8.16: -1